Electron affinities of radicals (calculated, gas phase, 298.15 K, ±1.9 kJ/mol)

radical	anion	electron affinity (kJ/mol)
COC1NC(=O)[C]1C=O	COC1NC(=O)[C-]1C=O	289.2
[C]#CCSCSC	[C-]#CCSCSC	318.0
COC1[N]C(=O)C1C=O	COC1[N-]C(=O)C1C=O	333.6
O=CC1=N[N]N=N1	O=Cc1nn[n-]n1	455.2